**Computed effects of one substituent (gas phase, 298.15 K, ±2 kJ/mol)**

**Bond dissociation enthalpy**

{"substituent": "tert-butyl", "molecule": "CC(C)(C)CNC(=O)OCC(C)(C)C", "product": "CC(C)(C)C[N]C(=O)OCC(C)(C)C + [H]", "bond_dissociation_enthalpy_kj_per_mol": 447}
{"substituent": "aminomethyl", "molecule": "CC(C)(C)CNC(=O)OCCN", "product": "CC(C)(C)C[N]C(=O)OCCN + [H]", "bond_dissociation_enthalpy_kj_per_mol": 447}
{"substituent": "ethyl", "molecule": "CCCOC(=O)NCC(C)(C)C", "product": "CCCOC(=O)[N]CC(C)(C)C + [H]", "bond_dissociation_enthalpy_kj_per_mol": 448}
{"substituent": "H", "molecule": "COC(=O)NCC(C)(C)C", "product": "COC(=O)[N]CC(C)(C)C + [H]", "bond_dissociation_enthalpy_kj_per_mol": 448}
{"substituent": "methyl", "molecule": "CCOC(=O)NCC(C)(C)C", "product": "CCOC(=O)[N]CC(C)(C)C + [H]", "bond_dissociation_enthalpy_kj_per_mol": 448}
{"substituent": "methoxycarbonyl", "molecule": "COC(=O)COC(=O)NCC(C)(C)C", "product": "COC(=O)COC(=O)[N]CC(C)(C)C + [H]", "bond_dissociation_enthalpy_kj_per_mol": 448}
{"substituent": "dimethylamino", "molecule": "CN(C)COC(=O)NCC(C)(C)C", "product": "CN(C)COC(=O)[N]CC(C)(C)C + [H]", "bond_dissociation_enthalpy_kj_per_mol": 448}
{"substituent": "amino", "molecule": "CC(C)(C)CNC(=O)OCN", "product": "CC(C)(C)C[N]C(=O)OCN + [H]", "bond_dissociation_enthalpy_kj_per_mol": 449}
{"substituent": "cyclopropyl", "molecule": "CC(C)(C)CNC(=O)OCC1CC1", "product": "CC(C)(C)C[N]C(=O)OCC1CC1 + [H]", "bond_dissociation_enthalpy_kj_per_mol": 449}
{"substituent": "isopropyl", "molecule": "CC(C)COC(=O)NCC(C)(C)C", "product": "CC(C)COC(=O)[N]CC(C)(C)C + [H]", "bond_dissociation_enthalpy_kj_per_mol": 449}
{"substituent": "vinyl", "molecule": "C=CCOC(=O)NCC(C)(C)C", "product": "C=CCOC(=O)[N]CC(C)(C)C + [H]", "bond_dissociation_enthalpy_kj_per_mol": 449}
{"substituent": "benzyl", "molecule": "CC(C)(C)CNC(=O)OCCc1ccccc1", "product": "CC(C)(C)C[N]C(=O)OCCc1ccccc1 + [H]", "bond_dissociation_enthalpy_kj_per_mol": 450}
{"substituent": "phenyl", "molecule": "CC(C)(C)CNC(=O)OCc1ccccc1", "product": "CC(C)(C)C[N]C(=O)OCc1ccccc1 + [H]", "bond_dissociation_enthalpy_kj_per_mol": 450}
{"substituent": "acetyl", "molecule": "CC(=O)COC(=O)NCC(C)(C)C", "product": "CC(=O)COC(=O)[N]CC(C)(C)C + [H]", "bond_dissociation_enthalpy_kj_per_mol": 450}
{"substituent": "ethynyl", "molecule": "C#CCOC(=O)NCC(C)(C)C", "product": "C#CCOC(=O)[N]CC(C)(C)C + [H]", "bond_dissociation_enthalpy_kj_per_mol": 451}
{"substituent": "mercapto", "molecule": "CC(C)(C)CNC(=O)OCS", "product": "CC(C)(C)C[N]C(=O)OCS + [H]", "bond_dissociation_enthalpy_kj_per_mol": 451}
{"substituent": "formyl", "molecule": "CC(C)(C)CNC(=O)OCC=O", "product": "CC(C)(C)C[N]C(=O)OCC=O + [H]", "bond_dissociation_enthalpy_kj_per_mol": 451}
{"substituent": "carboxy", "molecule": "CC(C)(C)CNC(=O)OCC(=O)O", "product": "CC(C)(C)C[N]C(=O)OCC(=O)O + [H]", "bond_dissociation_enthalpy_kj_per_mol": 451}
{"substituent": "methoxy", "molecule": "COCOC(=O)NCC(C)(C)C", "product": "COCOC(=O)[N]CC(C)(C)C + [H]", "bond_dissociation_enthalpy_kj_per_mol": 452}
{"substituent": "carbamoyl", "molecule": "CC(C)(C)CNC(=O)OCC(N)=O", "product": "CC(C)(C)C[N]C(=O)OCC(N)=O + [H]", "bond_dissociation_enthalpy_kj_per_mol": 452}
{"substituent": "methylthio", "molecule": "CSCOC(=O)NCC(C)(C)C", "product": "CSCOC(=O)[N]CC(C)(C)C + [H]", "bond_dissociation_enthalpy_kj_per_mol": 452}
{"substituent": "bromo", "molecule": "CC(C)(C)CNC(=O)OCBr", "product": "CC(C)(C)C[N]C(=O)OCBr + [H]", "bond_dissociation_enthalpy_kj_per_mol": 453}
{"substituent": "hydroxymethyl", "molecule": "CC(C)(C)CNC(=O)OCCO", "product": "CC(C)(C)C[N]C(=O)OCCO + [H]", "bond_dissociation_enthalpy_kj_per_mol": 453}
{"substituent": "acetamido", "molecule": "CC(=O)NCOC(=O)NCC(C)(C)C", "product": "CC(=O)NCOC(=O)[N]CC(C)(C)C + [H]", "bond_dissociation_enthalpy_kj_per_mol": 453}
{"substituent": "hydroxy", "molecule": "CC(C)(C)CNC(=O)OCO", "product": "CC(C)(C)C[N]C(=O)OCO + [H]", "bond_dissociation_enthalpy_kj_per_mol": 453}
{"substituent": "acetoxy", "molecule": "CC(=O)OCOC(=O)NCC(C)(C)C", "product": "CC(=O)OCOC(=O)[N]CC(C)(C)C + [H]", "bond_dissociation_enthalpy_kj_per_mol": 454}
{"substituent": "fluoro", "molecule": "CC(C)(C)CNC(=O)OCF", "product": "CC(C)(C)C[N]C(=O)OCF + [H]", "bond_dissociation_enthalpy_kj_per_mol": 454}
{"substituent": "nitro", "molecule": "CC(C)(C)CNC(=O)OC[N+](=O)[O-]", "product": "CC(C)(C)C[N]C(=O)OC[N+](=O)[O-] + [H]", "bond_dissociation_enthalpy_kj_per_mol": 454}
{"substituent": "trifluoromethyl", "molecule": "CC(C)(C)CNC(=O)OCC(F)(F)F", "product": "CC(C)(C)C[N]C(=O)OCC(F)(F)F + [H]", "bond_dissociation_enthalpy_kj_per_mol": 455}
{"substituent": "methylsulfonyl", "molecule": "CC(C)(C)CNC(=O)OCS(C)(=O)=O", "product": "CC(C)(C)C[N]C(=O)OCS(C)(=O)=O + [H]", "bond_dissociation_enthalpy_kj_per_mol": 455}
{"substituent": "chloro", "molecule": "CC(C)(C)CNC(=O)OCCl", "product": "CC(C)(C)C[N]C(=O)OCCl + [H]", "bond_dissociation_enthalpy_kj_per_mol": 455}
{"substituent": "cyano", "molecule": "CC(C)(C)CNC(=O)OCC#N", "product": "CC(C)(C)C[N]C(=O)OCC#N + [H]", "bond_dissociation_enthalpy_kj_per_mol": 455}

**Deprotonation enthalpy**

{"substituent": "methylsulfonyl", "molecule": "CS(=O)(=O)CCCC(=O)OO", "product": "CS(=O)(=O)CC[CH-]C(=O)OO", "deprotonation_enthalpy_kj_per_mol": 1447}
{"substituent": "hydroxymethyl", "molecule": "O=C(CCCCO)OO", "product": "O=C([CH-]CCCO)OO", "deprotonation_enthalpy_kj_per_mol": 1456}
{"substituent": "fluoro", "molecule": "O=C(CCCF)OO", "product": "O=C([CH-]CCF)OO", "deprotonation_enthalpy_kj_per_mol": 1478}
{"substituent": "carboxy", "molecule": "O=C(O)CCCC(=O)OO", "product": "O=C(O)CC[CH-]C(=O)OO", "deprotonation_enthalpy_kj_per_mol": 1482}
{"substituent": "methylthio", "molecule": "CSCCCC(=O)OO", "product": "CSCC[CH-]C(=O)OO", "deprotonation_enthalpy_kj_per_mol": 1485}
{"substituent": "vinyl", "molecule": "C=CCCCC(=O)OO", "product": "C=CCC[CH-]C(=O)OO", "deprotonation_enthalpy_kj_per_mol": 1501}
{"substituent": "cyclopropyl", "molecule": "O=C(CCCC1CC1)OO", "product": "O=C([CH-]CCC1CC1)OO", "deprotonation_enthalpy_kj_per_mol": 1503}
{"substituent": "H", "molecule": "CCCC(=O)OO", "product": "CC[CH-]C(=O)OO", "deprotonation_enthalpy_kj_per_mol": 1506}

**Diels-Alder reaction with 1,3-butadiene with C=CC=C**

{"substituent": "trifluoromethoxy", "molecule": "C=CC(OC#N)OC(F)(F)F", "product": "N#COC(OC(F)(F)F)C1CC=CCC1", "reaction_enthalpy_kj_per_mol": -182}
{"substituent": "phenoxy", "molecule": "C=CC(OC#N)Oc1ccccc1", "product": "N#COC(Oc1ccccc1)C1CC=CCC1", "reaction_enthalpy_kj_per_mol": -180}
{"substituent": "fluoro", "molecule": "C=CC(F)OC#N", "product": "N#COC(F)C1CC=CCC1", "reaction_enthalpy_kj_per_mol": -180}
{"substituent": "chloro", "molecule": "C=CC(Cl)OC#N", "product": "N#COC(Cl)C1CC=CCC1", "reaction_enthalpy_kj_per_mol": -179}
{"substituent": "cyano", "molecule": "C=CC(C#N)OC#N", "product": "N#COC(C#N)C1CC=CCC1", "reaction_enthalpy_kj_per_mol": -179}
{"substituent": "2-furyl", "molecule": "C=CC(OC#N)c1ccco1", "product": "N#COC(c1ccco1)C1CC=CCC1", "reaction_enthalpy_kj_per_mol": -179}
{"substituent": "methoxy", "molecule": "C=CC(OC)OC#N", "product": "COC(OC#N)C1CC=CCC1", "reaction_enthalpy_kj_per_mol": -179}
{"substituent": "methoxycarbonyl", "molecule": "C=CC(OC#N)C(=O)OC", "product": "COC(=O)C(OC#N)C1CC=CCC1", "reaction_enthalpy_kj_per_mol": -178}
{"substituent": "ethynyl", "molecule": "C#CC(C=C)OC#N", "product": "C#CC(OC#N)C1CC=CCC1", "reaction_enthalpy_kj_per_mol": -178}
{"substituent": "carboxy", "molecule": "C=CC(OC#N)C(=O)O", "product": "N#COC(C(=O)O)C1CC=CCC1", "reaction_enthalpy_kj_per_mol": -177}
{"substituent": "4-(trifluoromethyl)phenyl", "molecule": "C=CC(OC#N)c1ccc(C(F)(F)F)cc1", "product": "N#COC(c1ccc(C(F)(F)F)cc1)C1CC=CCC1", "reaction_enthalpy_kj_per_mol": -177}
{"substituent": "4-cyanophenyl", "molecule": "C=CC(OC#N)c1ccc(C#N)cc1", "product": "N#COC(c1ccc(C#N)cc1)C1CC=CCC1", "reaction_enthalpy_kj_per_mol": -177}
{"substituent": "phenyl", "molecule": "C=CC(OC#N)c1ccccc1", "product": "N#COC(c1ccccc1)C1CC=CCC1", "reaction_enthalpy_kj_per_mol": -177}
{"substituent": "4-methylphenyl", "molecule": "C=CC(OC#N)c1ccc(C)cc1", "product": "Cc1ccc(C(OC#N)C2CC=CCC2)cc1", "reaction_enthalpy_kj_per_mol": -176}
{"substituent": "4-pyridyl", "molecule": "C=CC(OC#N)c1ccncc1", "product": "N#COC(c1ccncc1)C1CC=CCC1", "reaction_enthalpy_kj_per_mol": -176}
{"substituent": "4-fluorophenyl", "molecule": "C=CC(OC#N)c1ccc(F)cc1", "product": "N#COC(c1ccc(F)cc1)C1CC=CCC1", "reaction_enthalpy_kj_per_mol": -176}
{"substituent": "4-chlorophenyl", "molecule": "C=CC(OC#N)c1ccc(Cl)cc1", "product": "N#COC(c1ccc(Cl)cc1)C1CC=CCC1", "reaction_enthalpy_kj_per_mol": -176}
{"substituent": "propynyl", "molecule": "C=CC(C#CC)OC#N", "product": "CC#CC(OC#N)C1CC=CCC1", "reaction_enthalpy_kj_per_mol": -176}
{"substituent": "dimethylamino", "molecule": "C=CC(OC#N)N(C)C", "product": "CN(C)C(OC#N)C1CC=CCC1", "reaction_enthalpy_kj_per_mol": -175}
{"substituent": "methylthio", "molecule": "C=CC(OC#N)SC", "product": "CSC(OC#N)C1CC=CCC1", "reaction_enthalpy_kj_per_mol": -175}
{"substituent": "formyl", "molecule": "C=CC(C=O)OC#N", "product": "N#COC(C=O)C1CC=CCC1", "reaction_enthalpy_kj_per_mol": -175}
{"substituent": "4-aminophenyl", "molecule": "C=CC(OC#N)c1ccc(N)cc1", "product": "N#COC(c1ccc(N)cc1)C1CC=CCC1", "reaction_enthalpy_kj_per_mol": -175}
{"substituent": "acetyl", "molecule": "C=CC(OC#N)C(C)=O", "product": "CC(=O)C(OC#N)C1CC=CCC1", "reaction_enthalpy_kj_per_mol": -175}
{"substituent": "fluoromethyl", "molecule": "C=CC(CF)OC#N", "product": "N#COC(CF)C1CC=CCC1", "reaction_enthalpy_kj_per_mol": -174}
{"substituent": "amino", "molecule": "C=CC(N)OC#N", "product": "N#COC(N)C1CC=CCC1", "reaction_enthalpy_kj_per_mol": -174}
{"substituent": "chloromethyl", "molecule": "C=CC(CCl)OC#N", "product": "N#COC(CCl)C1CC=CCC1", "reaction_enthalpy_kj_per_mol": -174}
{"substituent": "trifluoromethyl", "molecule": "C=CC(OC#N)C(F)(F)F", "product": "N#COC(C1CC=CCC1)C(F)(F)F", "reaction_enthalpy_kj_per_mol": -173}
{"substituent": "H", "molecule": "C=CCOC#N", "product": "N#COCC1CC=CCC1", "reaction_enthalpy_kj_per_mol": -173}
{"substituent": "benzyl", "molecule": "C=CC(Cc1ccccc1)OC#N", "product": "N#COC(Cc1ccccc1)C1CC=CCC1", "reaction_enthalpy_kj_per_mol": -173}
{"substituent": "aminomethyl", "molecule": "C=CC(CN)OC#N", "product": "N#COC(CN)C1CC=CCC1", "reaction_enthalpy_kj_per_mol": -172}
{"substituent": "propargyl", "molecule": "C#CCC(C=C)OC#N", "product": "C#CCC(OC#N)C1CC=CCC1", "reaction_enthalpy_kj_per_mol": -172}
{"substituent": "2-oxopropyl", "molecule": "C=CC(CC(C)=O)OC#N", "product": "CC(=O)CC(OC#N)C1CC=CCC1", "reaction_enthalpy_kj_per_mol": -171}
{"substituent": "difluoromethyl", "molecule": "C=CC(OC#N)C(F)F", "product": "N#COC(C(F)F)C1CC=CCC1", "reaction_enthalpy_kj_per_mol": -170}
{"substituent": "cyclobutyl", "molecule": "C=CC(OC#N)C1CCC1", "product": "N#COC(C1CC=CCC1)C1CCC1", "reaction_enthalpy_kj_per_mol": -169}
{"substituent": "methyl", "molecule": "C=CC(C)OC#N", "product": "CC(OC#N)C1CC=CCC1", "reaction_enthalpy_kj_per_mol": -169}
{"substituent": "dimethylphosphino", "molecule": "C=CC(OC#N)P(C)C", "product": "CP(C)C(OC#N)C1CC=CCC1", "reaction_enthalpy_kj_per_mol": -169}
{"substituent": "silyl", "molecule": "C=CC([SiH3])OC#N", "product": "N#COC([SiH3])C1CC=CCC1", "reaction_enthalpy_kj_per_mol": -168}
{"substituent": "2-hydroxyethyl", "molecule": "C=CC(CCO)OC#N", "product": "N#COC(CCO)C1CC=CCC1", "reaction_enthalpy_kj_per_mol": -167}
{"substituent": "isopropyl", "molecule": "C=CC(OC#N)C(C)C", "product": "CC(C)C(OC#N)C1CC=CCC1", "reaction_enthalpy_kj_per_mol": -166}
{"substituent": "tert-butyl", "molecule": "C=CC(OC#N)C(C)(C)C", "product": "CC(C)(C)C(OC#N)C1CC=CCC1", "reaction_enthalpy_kj_per_mol": -155}